# Bonds broken and formed (calculated, isolated molecules, 298.15 K, bond dissociation enthalpies in kcal/mol, from a machine-learned potential, ±0.5 kcal/mol)

O=C(CCO)NCS + OO -> ONCS + O=C(O)CCO
Broken: N-C in O=C(CCO)NCS 98.0, O-O in OO 50.1
Formed: N-O in ONCS 63.8, C-O in O=C(O)CCO 110.4
ΔH = 148.1 - 174.2 = -26.1 kcal/mol